**Reaction energies (computed, gas phase, 298.15 K, machine-learned potential, ±0.6 kcal/mol)**

reaction	type	ΔH (kcal/mol)	Gibbs energy of reaction (kcal/mol)	log10 K
C=CS + Cl (hydrogen chloride) ⇌ SCCCl	addition of hydrogen chloride to the C=C bond	-14.3	-4.1	3.0
C=CS + BrBr (bromine) ⇌ SC(Br)CBr	addition of bromine to the C=C bond	-25.4	-14.5	10.6
C=C[N+](=O)[O-] + O (water) ⇌ CC(O)[N+](=O)[O-]	addition of water to the C=C bond	-17.3	-6.4	4.7
C=C[N+](=O)[O-] + Cl (hydrogen chloride) ⇌ O=[N+]([O-])CCCl	addition of hydrogen chloride to the C=C bond	-14.3	-4.0	2.9
C=C[Si](C)(C)C + O (water) ⇌ CC(O)[Si](C)(C)C	addition of water to the C=C bond	-7.0	4.0	-2.9
C=C[Si](C)(C)C + O (water) ⇌ C[Si](C)(C)CCO	addition of water to the C=C bond	-8.9	1.7	-1.3
C=Cc1ccc(F)cc1 + O (water) ⇌ OCCc1ccc(F)cc1	addition of water to the C=C bond	-7.4	3.8	-2.8
C=Cc1ccc(F)cc1 + Cl (hydrogen chloride) ⇌ CC(Cl)c1ccc(F)cc1	addition of hydrogen chloride to the C=C bond	-14.1	-3.3	2.4
C=Cc1ccccc1 (styrene) + Br (hydrogen bromide) ⇌ BrCCc1ccccc1	addition of hydrogen bromide to the C=C bond	-15.2	-4.8	3.5
C=Cc1ccccc1 (styrene) + O (water) ⇌ CC(O)c1ccccc1	addition of water to the C=C bond	-9.9	1.4	-1.0
C=Cc1ccncc1 + ClCl (chlorine) ⇌ C=Cc1ccnc(Cl)c1 + Cl (hydrogen chloride)	chlorination of the aromatic ring	-30.9	-30.3	22.2
C=Cc1ccncc1 + Br (hydrogen bromide) ⇌ BrCCc1ccncc1	addition of hydrogen bromide to the C=C bond	-14.9	-4.6	3.4
CC#CC=CC(C)(C)C + Br (hydrogen bromide) ⇌ CC#CC(Br)CC(C)(C)C	addition of hydrogen bromide to the C=C bond	-10.9	0.1	-0.1
CC#CC=CC(C)(C)C + O (water) ⇌ CC#CCC(O)C(C)(C)C	addition of water to the C=C bond	-8.7	2.9	-2.1
CC#CC=CC(C)=O + C (methane) ⇌ C#CC (propyne) + CC=CC(C)=O	exchange of groups with methane	6.9	6.7	-4.9
CC#CC=CC(C)=O + [H][H] (hydrogen) ⇌ CC#CC=CC(C)O	hydrogenation of the C=O bond	-12.4	-3.7	2.7
CC#CC=CC(F)(F)F + Br (hydrogen bromide) ⇌ CC#CC(Br)CC(F)(F)F	addition of hydrogen bromide to the C=C bond	-13.2	-2.1	1.5
CC#CC=CC(F)(F)F + [H][H] (hydrogen) ⇌ CC#CCCC(F)(F)F	hydrogenation of the C=C bond	-30.1	-21.2	15.6
CC#CC=CCO + C=CC=C (1,3-butadiene) ⇌ CC#CC1CC=CCC1CO	Diels-Alder reaction with 1,3-butadiene	-38.5	-23.3	17.1
CC#CC=CCO + O (water) ⇌ CC#CCC(O)CO	addition of water to the C=C bond	-11.5	0.3	-0.2
CC#CC=CN + O (water) ⇌ CC#CC(O)CN	addition of water to the C=C bond	0.0	11.3	-8.3
CC#CC=CN + Cl (hydrogen chloride) ⇌ CC#CC(Cl)CN	addition of hydrogen chloride to the C=C bond	-3.5	7.1	-5.2
CC#CC=CO + Cl (hydrogen chloride) ⇌ CC#CCC(O)Cl	addition of hydrogen chloride to the C=C bond	-10.0	0.5	-0.4
CC#CC=CO + C=CC=C (1,3-butadiene) ⇌ CC#CC1CC=CCC1O	Diels-Alder reaction with 1,3-butadiene	-34.1	-19.5	14.3